# Calculated conformers (isolated molecules, atoms numbered as in the SMILES, hydrogens last, ±0.4 kJ/mol)

## C#CCCC(=O)OC(=O)C[C@@H]1CO1

conformer: shape | energy above the lowest (kJ/mol)
- 1: C2-C3-C4-C5 -55°; C3-C4-C5-O6 131°; C4-C5-O7-C8 172°; C5-O7-C8-O9 116°; O7-C8-C10-C11 160° | 0.0
- 2: C2-C3-C4-C5 64°; C3-C4-C5-O6 36°; C4-C5-O7-C8 174°; C5-O7-C8-O9 117°; O7-C8-C10-C11 152° | 0.4
- 3: C2-C3-C4-C5 180°; C3-C4-C5-O6 -2°; C4-C5-O7-C8 172°; C5-O7-C8-O9 147°; O7-C8-C10-C11 -160° | 2.5
- 4: C2-C3-C4-C5 -176°; C3-C4-C5-O6 48°; C4-C5-O7-C8 64°; C5-O7-C8-O9 6°; O7-C8-C10-C11 -180° | 3.3
- 5: C2-C3-C4-C5 -68°; C3-C4-C5-O6 -29°; C4-C5-O7-C8 44°; C5-O7-C8-O9 10°; O7-C8-C10-C11 -179° | 3.4

## CC/C=C/C=N/CO

- 1: C1-C2-C3-C4 1°; C3-C4-C5-N6 180°; C5-N6-C7-O8 -126°; N6-C7-O8-H19 -45° | 0.0
- 2: C1-C2-C3-C4 120°; C3-C4-C5-N6 180°; C5-N6-C7-O8 -127°; N6-C7-O8-H19 -46° | 0.2
- 3: C1-C2-C3-C4 0°; C3-C4-C5-N6 -179°; C5-N6-C7-O8 1°; N6-C7-O8-H19 -179° | 2.4
- 4: C1-C2-C3-C4 119°; C3-C4-C5-N6 180°; C5-N6-C7-O8 -180°; N6-C7-O8-H19 -1° | 5.7

## CC/C=C\C=N/CO

- 1: C1-C2-C3-C4 -119°; C3-C4-C5-N6 -180°; C5-N6-C7-O8 -171°; N6-C7-O8-H19 -23° | 0.0
- 2: C1-C2-C3-C4 115°; C3-C4-C5-N6 -179°; C5-N6-C7-O8 -177°; N6-C7-O8-H19 -11° | 0.0
- 3: C1-C2-C3-C4 114°; C3-C4-C5-N6 176°; C5-N6-C7-O8 68°; N6-C7-O8-H19 60° | 6.6
- 4: C1-C2-C3-C4 -115°; C3-C4-C5-N6 177°; C5-N6-C7-O8 68°; N6-C7-O8-H19 59° | 6.7

## CS(=O)(=O)COCC(F)F

- 1: C1-S2-C5-O6 -61°; S2-C5-O6-C7 -86°; C5-O6-C7-C8 -94°; O6-C7-C8-F9 66° | 0.0
- 2: C1-S2-C5-O6 56°; S2-C5-O6-C7 83°; C5-O6-C7-C8 179°; O6-C7-C8-F9 -175° | 1.0
- 3: C1-S2-C5-O6 62°; S2-C5-O6-C7 115°; C5-O6-C7-C8 -67°; O6-C7-C8-F9 -165° | 7.4
- 4: C1-S2-C5-O6 -56°; S2-C5-O6-C7 -173°; C5-O6-C7-C8 -178°; O6-C7-C8-F9 68° | 10.9

## COC(=O)O/C=C/c1ccccc1

- 1: C1-O2-C3-O4 0°; O2-C3-O5-C6 -180°; C3-O5-C6-C7 179°; C6-C7-C8-C9 -11° | 0.0
- 2: C1-O2-C3-O4 0°; O2-C3-O5-C6 179°; C3-O5-C6-C7 -1°; C6-C7-C8-C9 -155° | 14.1
- 3: C1-O2-C3-O4 179°; O2-C3-O5-C6 -180°; C3-O5-C6-C7 177°; C6-C7-C8-C9 165° | 14.4
- 4: C1-O2-C3-O4 0°; O2-C3-O5-C6 -2°; C3-O5-C6-C7 171°; C6-C7-C8-C9 165° | 14.5
- 5: C1-O2-C3-O4 0°; O2-C3-O5-C6 -1°; C3-O5-C6-C7 165°; C6-C7-C8-C9 -19° | 14.6

## COC(=O)O/C=C\c1ccccc1

- 1: C1-O2-C3-O4 0°; O2-C3-O5-C6 179°; C3-O5-C6-C7 178°; C6-C7-C8-C9 -179° | 0.0
- 2: C1-O2-C3-O4 -179°; O2-C3-O5-C6 179°; C3-O5-C6-C7 -173°; C6-C7-C8-C9 168° | 14.8